Geometry (computed, gas phase, Å, at the energy minimum)

48
C13H26N2O6S
H 2.701 -2.797 3.543
H 2.222 -2.577 1.239
H -1.003 -2.256 -0.776
H -0.288 1.816 -1.458
H -1.917 -3.564 2.452
H 0.344 0.278 0.170
O -0.637 -0.651 -2.005
H -1.763 0.829 1.356
C -2.102 0.880 -0.802
C -0.383 -0.508 0.378
H 0.998 0.640 2.251
O 3.226 -1.798 -0.885
C -1.956 -0.133 -1.937
H 3.840 -1.659 -1.610
O 2.402 -0.527 1.451
C -1.428 -3.085 1.610
S 3.798 -2.253 3.000
H -1.516 5.560 -3.518
C -1.931 2.995 -2.141
H -2.139 -2.476 1.067
H -2.754 3.561 -1.700
N 0.115 -1.124 1.615
C 1.225 -0.423 2.221
C 3.987 -1.805 0.302
N -0.969 3.955 -2.672
C -1.258 2.142 -1.067
O 4.839 -0.707 0.380
O -1.615 4.638 -3.761
C -1.753 0.152 0.503
H -2.521 -0.600 0.689
H 4.286 0.057 0.580
H -1.972 3.199 0.682
H -2.150 0.312 -2.910
H 4.620 -2.689 0.353
H 0.701 -1.778 -0.990
H -1.059 -3.869 0.949
H -0.238 3.425 -3.136
O 0.380 -2.813 3.099
H -2.667 -0.956 -1.791
C -0.245 -2.330 2.164
H 1.379 -0.811 3.224
H -3.154 1.183 -0.750
C -0.314 -1.410 -0.854
H -2.347 2.380 -2.944
H -0.369 2.494 0.899
C 2.976 -1.818 1.441
H -0.568 3.935 -0.093
C -1.024 2.987 0.182
SMILES: CC(=O)N(CO[C@H](S)C(O)O)[C@H]1COC[C@H]([C@H](C)CNO)C1

48
C13H26N2O6S
O 2.491 -0.407 -2.332
H 3.564 1.328 -2.029
C 1.362 2.496 2.258
H -2.215 1.674 0.962
C -2.246 -3.740 0.865
O 0.623 -3.370 -1.749
C -1.864 1.313 1.940
C -0.305 -0.363 0.945
C -0.412 0.862 1.843
C -1.219 -2.685 0.462
S -0.040 1.205 -2.992
H 3.278 -0.875 -2.621
O -2.691 0.260 2.385
H -0.541 2.110 -0.426
H -3.032 -0.511 0.504
H -1.961 2.120 2.663
H 2.826 3.166 0.813
H -3.260 -3.431 0.605
O 2.932 1.234 -3.916
H 0.722 -0.733 0.942
H 2.106 1.063 -4.388
H -2.218 -3.930 1.938
C -2.676 -0.840 1.491
C -1.283 -1.451 1.381
H 0.736 -3.542 -2.686
H -0.545 -0.063 -0.079
H 0.512 -1.521 -1.201
H -1.855 -3.158 -1.556
H -2.045 -4.677 0.347
H 3.042 3.744 2.481
C 0.448 2.287 -0.003
H -1.955 -1.449 -1.184
N -0.097 -2.120 -1.751
H -0.067 0.619 2.845
H 0.706 3.336 -0.153
O 1.396 2.167 3.428
H -0.226 -3.126 0.591
O 1.398 1.467 -0.682
H 1.789 4.447 1.453
C 1.457 1.689 -2.060
C -1.351 -2.346 -1.032
H -3.392 -1.552 1.893
H -1.009 -1.778 2.389
C 2.693 0.959 -2.574
C 2.317 3.528 1.705
H 1.575 2.755 -2.286
N 0.441 1.960 1.381
H 0.090 -0.123 -2.811
SMILES: CC(=O)N(CO[C@H](S)C(O)O)[C@H]1COC[C@@H]([C@@H](C)CNO)C1

40
C9H19BFN4O4PSi
H -1.290 -1.192 -3.595
H 0.169 -2.178 -3.670
C -0.169 1.943 3.357
C 0.430 -2.093 -0.191
H 0.233 2.080 -3.146
C -0.201 -1.152 -3.659
N 2.865 1.193 1.584
H 1.596 -2.831 -1.855
H -0.093 1.164 4.115
H 2.834 -1.009 -2.649
H -2.850 -1.558 3.183
H 2.813 0.317 -1.472
H 1.743 -3.735 -0.335
H -3.479 -1.354 1.541
H -2.108 -1.057 -0.453
H -1.926 3.761 3.274
F 0.056 3.171 4.001
H -1.270 1.577 -2.384
H -2.320 -2.666 1.899
O -2.380 3.073 2.782
C -2.605 -1.643 2.125
O -0.148 -2.600 0.770
C -1.263 -0.461 -0.094
H -1.433 0.579 -0.355
B -1.621 1.963 2.658
O -2.106 0.898 1.991
C 0.937 1.748 2.379
C 1.654 -2.747 -0.772
H 2.593 0.648 -3.184
P -1.212 -0.529 1.759
N 2.179 1.717 0.678
C 2.363 -0.064 -2.388
N -0.013 -0.917 -0.720
H 0.087 2.126 -1.389
O 2.080 1.195 2.756
H 0.059 -0.696 -4.616
H 2.539 -2.164 -0.525
Si 0.509 -0.162 -2.248
N 0.936 2.093 1.129
C -0.186 1.561 -2.281
SMILES: CC(=O)N(C[P@](C)OB(O)[C@H](F)c1nnno1)[Si](C)(C)C

40
C9H19BFN4O4PSi
C 1.653 1.095 -0.296
O 3.320 -4.039 -0.038
H 1.574 0.067 0.057
H -1.973 -3.668 0.375
B -0.286 -2.888 -0.181
H 1.925 1.731 0.546
H 0.703 4.044 -1.147
H 0.477 0.557 -3.252
H 0.787 3.282 -2.728
C -0.336 0.482 -2.527
H -0.795 -1.336 3.005
O -1.142 -3.924 -0.041
C -0.617 3.550 1.281
Si 0.061 1.614 -1.105
H 2.469 1.138 -1.020
H -0.735 3.897 2.302
H -1.257 0.772 -3.035
F 1.689 -2.146 -1.488
C -1.554 2.383 1.085
H -2.367 0.102 -1.083
H -0.776 3.745 -2.064
C 0.203 3.339 -1.807
H -0.408 -0.560 -2.226
C -1.188 -0.487 2.447
H -0.377 0.206 2.229
N 3.908 -4.298 1.230
C -2.263 0.419 -0.047
C 2.098 -3.628 0.260
O -0.522 -1.595 0.154
P -1.936 -1.114 0.920
H -1.950 0.020 3.037
H -0.892 4.357 0.605
N -1.290 1.507 0.052
O -2.517 2.243 1.823
H -3.233 0.783 0.293
C 1.142 -3.238 -0.816
N 1.866 -3.605 1.534
H 1.070 -4.059 -1.531
N 3.047 -4.043 2.096
H 0.424 3.294 1.101
SMILES: CC(=O)N(C[P@](C)OB(O)[C@@H](F)c1nnno1)[Si](C)(C)C